Calculated heats of reaction (isolated molecules, 298.15 K, ±4 kJ/mol)

reaction	ΔH (kJ/mol)	Gibbs energy of reaction (kJ/mol)	log10 K
CC(=O)NCNC(=O)c1cccc(S(C)(=O)=O)c1 + O[N+](=O)[O-] (nitric acid) → CC(=O)NCNC(=O)c1cc([N+](=O)[O-])cc(S(C)(=O)=O)c1 + O (water)	-113.7	-107.4	18.8
CC(=O)NCNC(=O)c1cccc(S(C)(=O)=O)c1 + C (methane) → CC (ethane) + CS(=O)(=O)c1cccc(C(=O)NCNC=O)c1	39.1	37.4	-6.6
CC(=O)NCNC(=O)c1cccc(S(C)(=O)=O)c1 + C (methane) → CC(=O)NCNC=O + Cc1cccc(S(C)(=O)=O)c1	34.2	17.4	-3.0
CC(=O)NCNC(=O)c1cccc(S(C)(=O)=O)c1 + ClCl (chlorine) → CC(=O)NC(Cl)NC(=O)c1cccc(S(C)(=O)=O)c1 + Cl (hydrogen chloride)	-116.7	-113.6	19.9
CC(=O)NCNC(=O)c1cccc(S(C)(=O)=O)c1 + O[N+](=O)[O-] (nitric acid) → CC(=O)NCNC(=O)c1cccc(S(C)(=O)=O)c1[N+](=O)[O-] + O (water)	-88.0	-78.0	13.7
CC(=O)NCNC(=O)c1cccc(S(C)(=O)=O)c1 + ClCl (chlorine) → CC(=O)NCNC(=O)c1ccc(Cl)c(S(C)(=O)=O)c1 + Cl (hydrogen chloride)	-107.0	-103.4	18.1
CC(=O)NCNC(=O)c1cccc(S(C)(=O)=O)c1 + O (water) → CC(=O)O (acetic acid) + CS(=O)(=O)c1cccc(C(=O)NCN)c1	25.9	17.1	-3.0
CC(=O)NCNC(=O)c1cccc(S(C)(=O)=O)c1 + ClCl (chlorine) → CC(=O)NCNC(=O)c1cccc(S(C)(=O)=O)c1Cl + Cl (hydrogen chloride)	-94.1	-90.1	15.8
CC(=O)NCNC(=O)c1cccc([N+](=O)[O-])c1 + O (water) → CC(=O)O (acetic acid) + NCNC(=O)c1cccc([N+](=O)[O-])c1	26.5	18.3	-3.2
CC(=O)NCNC(=O)c1cccc([N+](=O)[O-])c1 + ClCl (chlorine) → CC(=O)NCNC(=O)c1cccc([N+](=O)[O-])c1Cl + Cl (hydrogen chloride)	-80.8	-78.1	13.7
CC(=O)NCNC(=O)c1cccc([N+](=O)[O-])c1 + ClCl (chlorine) → CC(=O)NC(Cl)NC(=O)c1cccc([N+](=O)[O-])c1 + Cl (hydrogen chloride)	-114.3	-111.5	19.5
CC(=O)NCNC(=O)c1cccc([N+](=O)[O-])c1 + C (methane) → CC(=O)NCNC=O + Cc1cccc([N+](=O)[O-])c1	32.8	16.6	-2.9
CC(=O)NCNC(=O)c1cccc([N+](=O)[O-])c1 + C (methane) → CC (ethane) + O=CNCNC(=O)c1cccc([N+](=O)[O-])c1	39.3	37.8	-6.6
CC(=O)NCNC(=O)c1cccc([N+](=O)[O-])c1 + ClCl (chlorine) → O=C(CCl)NCNC(=O)c1cccc([N+](=O)[O-])c1 + Cl (hydrogen chloride)	-109.1	-102.8	18.0
CC(=O)NCNC(=O)c1cccc([N+](=O)[O-])c1 + 3 [H][H] (hydrogen) → CC(=O)NCNC(=O)c1cccc(N)c1 + 2 O (water)	-461.9	-449.5	78.7
CC(=O)Nc1cccc(C(=O)NCC(=O)O)c1 + ClCl (chlorine) → O=C(O)CNC(=O)c1cccc(NC(=O)CCl)c1 + Cl (hydrogen chloride)	-112.3	-106.6	18.7
CC(=O)Nc1cccc(C(=O)NCC(=O)O)c1 + ClCl (chlorine) → CC(=O)Nc1cccc(C(=O)NC(Cl)C(=O)O)c1 + Cl (hydrogen chloride)	-111.1	-108.0	18.9
CC(=O)Nc1cccc(C(=O)NCC(=O)O)c1 + ClCl (chlorine) → CC(=O)Nc1cccc(C(=O)NCC(=O)O)c1Cl + Cl (hydrogen chloride)	-113.1	-110.4	19.3
CC(=O)Nc1cccc(C(=O)NCC(=O)O)c1 + C (methane) → CCNC(=O)c1cccc(NC(C)=O)c1 + O=CO (formic acid)	32.8	22.9	-4.0
CC(=O)Nc1cccc(C(=O)NCC(=O)O)c1 + CN (methylamine) → CNC(=O)CNC(=O)c1cccc(NC(C)=O)c1 + O (water)	-36.7	-35.4	6.2
CC(=O)Nc1cccc(C(=O)NCC(=O)O)c1 + O[N+](=O)[O-] (nitric acid) → CC(=O)Nc1cc(C(=O)NCC(=O)O)ccc1[N+](=O)[O-] + O (water)	-119.6	-111.2	19.5
CC(=O)Nc1cccc(C(=O)NCC(=O)O)c1 + O[N+](=O)[O-] (nitric acid) → CC(=O)Nc1cc(C(=O)NCC(=O)O)cc([N+](=O)[O-])c1 + O (water)	-122.5	-116.1	20.3
CC(=O)Nc1cccc(C(=O)NCC(=O)O)c1 + ClCl (chlorine) → CC(=O)Nc1ccc(Cl)c(C(=O)NCC(=O)O)c1 + Cl (hydrogen chloride)	-107.0	-103.4	18.1
CC(=O)Nc1cccc(C(=O)NCC(C)C)c1 + O[N+](=O)[O-] (nitric acid) → CC(=O)Nc1cc(C(=O)NCC(C)C)ccc1[N+](=O)[O-] + O (water)	-125.8	-117.2	20.5
CC(=O)Nc1cccc(C(=O)NCC(C)C)c1 + ClCl (chlorine) → CC(=O)Nc1cccc(C(=O)NCC(C)C)c1Cl + Cl (hydrogen chloride)	-109.2	-105.2	18.4
CC(=O)Nc1cccc(C(=O)NCC(C)C)c1 + O (water) → CC(=O)O (acetic acid) + CC(C)CNC(=O)c1cccc(N)c1	7.3	0.9	-0.2
CC(=O)Nc1cccc(C(=O)NCC(C)C)c1 + O[N+](=O)[O-] (nitric acid) → CC(=O)Nc1cc(C(=O)NCC(C)C)cc([N+](=O)[O-])c1 + O (water)	-123.5	-116.8	20.5
CC(=O)Nc1cccc(C(=O)NCC(C)C)c1 + O (water) → CC(=O)Nc1cccc(C(=O)O)c1 + CC(C)CN	29.2	21.8	-3.8
CC(=O)Nc1cccc(C(=O)NCC(C)C)c1 + ClCl (chlorine) → CC(=O)Nc1ccc(Cl)c(C(=O)NCC(C)C)c1 + Cl (hydrogen chloride)	-111.5	-107.8	18.9
CC(=O)Nc1cccc(C(=O)NCC(C)C)c1 + C (methane) → CCC (propane) + CCNC(=O)c1cccc(NC(C)=O)c1	20.7	11.5	-2.0
CC(=O)Nc1cccc(C(=O)NCC(C)C)c1 + ClCl (chlorine) → CC(C)CNC(=O)c1cccc(NC(=O)CCl)c1 + Cl (hydrogen chloride)	-112.3	-106.4	18.6
CC(=O)Nc1cccc(C(=O)NCC(F)(F)F)c1 + O (water) → CC(=O)Nc1cccc(C(=O)O)c1 + NCC(F)(F)F	13.4	5.4	-0.9
CC(=O)Nc1cccc(C(=O)NCC(F)(F)F)c1 + O[N+](=O)[O-] (nitric acid) → CC(=O)Nc1cccc(C(=O)NCC(F)(F)F)c1[N+](=O)[O-] + O (water)	-103.0	-94.3	16.5
CC(=O)Nc1cccc(C(=O)NCC(F)(F)F)c1 + C (methane) → CCNC(=O)c1cccc(NC(C)=O)c1 + FC(F)F (fluoroform)	29.7	20.1	-3.5
CC(=O)Nc1cccc(C(=O)NCC(F)(F)F)c1 + ClCl (chlorine) → O=C(CCl)Nc1cccc(C(=O)NCC(F)(F)F)c1 + Cl (hydrogen chloride)	-111.9	-106.2	18.6
CC(=O)Nc1cccc(C(=O)NCC(F)(F)F)c1 + O (water) → CC(=O)O (acetic acid) + Nc1cccc(C(=O)NCC(F)(F)F)c1	6.1	-0.5	0.1
CC(=O)Nc1cccc(C(=O)NCC(F)(F)F)c1 + ClCl (chlorine) → CC(=O)Nc1ccc(Cl)c(C(=O)NCC(F)(F)F)c1 + Cl (hydrogen chloride)	-111.0	-107.6	18.8
CC(=O)Nc1cccc(C(=O)NCC(F)(F)F)c1 + O[N+](=O)[O-] (nitric acid) → CC(=O)Nc1cc(C(=O)NCC(F)(F)F)cc([N+](=O)[O-])c1 + O (water)	-120.8	-114.1	20.0
CC(=O)Nc1cccc(C(=O)NCC(F)(F)F)c1 + ClCl (chlorine) → CC(=O)Nc1cc(Cl)cc(C(=O)NCC(F)(F)F)c1 + Cl (hydrogen chloride)	-119.6	-117.0	20.5
CC(=O)Nc1cccc(C(=O)NCC2CC2)c1 + ClCl (chlorine) → CC(=O)Nc1cccc(C(=O)NCC2CC2Cl)c1 + Cl (hydrogen chloride)	-117.0	-112.8	19.8
CC(=O)Nc1cccc(C(=O)NCC2CC2)c1 + [H][H] (hydrogen) → CCCCNC(=O)c1cccc(NC(C)=O)c1	-151.3	-118.1	20.7
CC(=O)Nc1cccc(C(=O)NCC2CC2)c1 + O[N+](=O)[O-] (nitric acid) → CC(=O)Nc1cc(C(=O)NCC2CC2)ccc1[N+](=O)[O-] + O (water)	-126.0	-117.3	20.5
CC(=O)Nc1cccc(C(=O)NCC2CC2)c1 + ClCl (chlorine) → CC(=O)Nc1cccc(C(=O)NCC2CC2)c1Cl + Cl (hydrogen chloride)	-110.7	-106.5	18.7
CC(=O)Nc1cccc(C(=O)NCC2CC2)c1 + O (water) → CC(=O)O (acetic acid) + Nc1cccc(C(=O)NCC2CC2)c1	6.7	1.4	-0.2
CC(=O)Nc1cccc(C(=O)NCC2CC2)c1 + ClCl (chlorine) → CC(=O)Nc1ccc(Cl)c(C(=O)NCC2CC2)c1 + Cl (hydrogen chloride)	-112.9	-110.0	19.3
CC(=O)Nc1cccc(C(=O)NCC2CC2)c1 + O (water) → CC(=O)Nc1cccc(C(=O)O)c1 + NCC1CC1 (aminomethylcyclopropane)	25.7	18.7	-3.3
CC(=O)Nc1cccc(C(=O)NCC2CC2)c1 + [H][H] (hydrogen) → CC(=O)Nc1cccc(C(=O)NCC(C)C)c1	-160.1	-126.5	22.2
CC(=O)Nc1cccc(C(=O)NCCN)c1 + ClCl (chlorine) → CC(=O)Nc1cccc(C(=O)NCCN)c1Cl + Cl (hydrogen chloride)	-110.7	-107.0	18.8
CC(=O)Nc1cccc(C(=O)NCCN)c1 + O[N+](=O)[O-] (nitric acid) → CC(=O)Nc1ccc([N+](=O)[O-])c(C(=O)NCCN)c1 + O (water)	-109.4	-101.4	17.8
CC(=O)Nc1cccc(C(=O)NCCN)c1 + O (water) → CC(=O)Nc1cccc(C(=O)O)c1 + NCCN	28.2	22.3	-3.9
CC(=O)Nc1cccc(C(=O)NCCN)c1 + ClCl (chlorine) → NCCNC(=O)c1cccc(NC(=O)CCl)c1 + Cl (hydrogen chloride)	-114.2	-108.2	19.0
CC(=O)Nc1cccc(C(=O)NCCN)c1 + C (methane) → CC (ethane) + NCCNC(=O)c1cccc(NC=O)c1	34.3	34.2	-6.0
CC(=O)Nc1cccc(C(=O)NCCN)c1 + O (water) → CC(=O)O (acetic acid) + NCCNC(=O)c1cccc(N)c1	5.0	-0.8	0.1
CC(=O)Nc1cccc(C(=O)NCCN)c1 + ClCl (chlorine) → CC(=O)Nc1cccc(C(=O)NCC(N)Cl)c1 + Cl (hydrogen chloride)	-148.5	-143.5	25.1
CC(=O)Nc1cccc(C(=O)NCCN)c1 + O[N+](=O)[O-] (nitric acid) → CC(=O)Nc1cccc(C(=O)NCCN)c1[N+](=O)[O-] + O (water)	-107.9	-98.2	17.2
CC(=O)Nc1cccc(C(=O)NCCO)c1 + O[N+](=O)[O-] (nitric acid) → CC(=O)Nc1ccc([N+](=O)[O-])c(C(=O)NCCO)c1 + O (water)	-103.5	-97.1	17.0
CC(=O)Nc1cccc(C(=O)NCCO)c1 + O (water) → CC(=O)O (acetic acid) + Nc1cccc(C(=O)NCCO)c1	6.0	-0.1	0.0
CC(=O)Nc1cccc(C(=O)NCCO)c1 + O[N+](=O)[O-] (nitric acid) → CC(=O)Nc1cccc(C(=O)NCCO)c1[N+](=O)[O-] + O (water)	-103.1	-94.5	16.6
CC(=O)Nc1cccc(C(=O)NCCO)c1 + ClCl (chlorine) → O=C(CCl)Nc1cccc(C(=O)NCCO)c1 + Cl (hydrogen chloride)	-106.1	-103.6	18.2
CC(=O)Nc1cccc(C(=O)NCCO)c1 + ClCl (chlorine) → CC(=O)Nc1ccc(Cl)c(C(=O)NCCO)c1 + Cl (hydrogen chloride)	-112.8	-110.0	19.3
CC(=O)Nc1cccc(C(=O)NCCO)c1 → CC(=O)Nc1cccc(C(=O)NCC=O)c1 + [H][H] (hydrogen)	76.0	37.6	-6.6
CC(=O)Nc1cccc(C(=O)NCCO)c1 + ClCl (chlorine) → CC(=O)Nc1cccc(C(=O)NC(Cl)CO)c1 + Cl (hydrogen chloride)	-133.0	-130.5	22.9
CC(=O)Nc1cccc(C(=O)NCCO)c1 + ClCl (chlorine) → CC(=O)Nc1cccc(C(=O)NCCO)c1Cl + Cl (hydrogen chloride)	-108.6	-105.6	18.5
CC(=O)Nc1cccc(C(=O)NCF)c1 + ClCl (chlorine) → O=C(CCl)Nc1cccc(C(=O)NCF)c1 + Cl (hydrogen chloride)	-112.0	-106.6	18.7
CC(=O)Nc1cccc(C(=O)NCF)c1 + ClCl (chlorine) → CC(=O)Nc1cccc(C(=O)NC(F)Cl)c1 + Cl (hydrogen chloride)	-121.9	-118.7	20.8
CC(=O)Nc1cccc(C(=O)NCF)c1 + O[N+](=O)[O-] (nitric acid) → CC(=O)Nc1cc(C(=O)NCF)cc([N+](=O)[O-])c1 + O (water)	-119.7	-113.6	19.9
CC(=O)Nc1cccc(C(=O)NCF)c1 + ClCl (chlorine) → CC(=O)Nc1cccc(C(=O)NCF)c1Cl + Cl (hydrogen chloride)	-108.4	-104.9	18.4
CC(=O)Nc1cccc(C(=O)NCF)c1 + O (water) → CC(=O)O (acetic acid) + Nc1cccc(C(=O)NCF)c1	6.0	-0.1	0.0
CC(=O)Nc1cccc(C(=O)NCF)c1 + O[N+](=O)[O-] (nitric acid) → CC(=O)Nc1cc(C(=O)NCF)ccc1[N+](=O)[O-] + O (water)	-123.9	-115.8	20.3
CC(=O)Nc1cccc(C(=O)NCF)c1 + C (methane) → CC(=O)Nc1cccc(C)c1 + O=CNCF	39.2	25.8	-4.5
CC(=O)Nc1cccc(C(=O)NCF)c1 + ClCl (chlorine) → CC(=O)Nc1ccc(Cl)c(C(=O)NCF)c1 + Cl (hydrogen chloride)	-110.2	-106.9	18.7
CC(=O)Nc1cccc(C(=O)NCO)c1 + ClCl (chlorine) → CC(=O)Nc1cccc(C(=O)NC(O)Cl)c1 + Cl (hydrogen chloride)	-122.9	-121.7	21.3
CC(=O)Nc1cccc(C(=O)NCO)c1 + ClCl (chlorine) → O=C(CCl)Nc1cccc(C(=O)NCO)c1 + Cl (hydrogen chloride)	-110.8	-105.5	18.5
CC(=O)Nc1cccc(C(=O)NCO)c1 + O (water) → CC(=O)Nc1cccc(C(=O)O)c1 + NCO	24.5	17.4	-3.1
CC(=O)Nc1cccc(C(=O)NCO)c1 + ClCl (chlorine) → CC(=O)Nc1ccc(Cl)c(C(=O)NCO)c1 + Cl (hydrogen chloride)	-110.1	-106.8	18.7
CC(=O)Nc1cccc(C(=O)NCO)c1 + C (methane) → CC (ethane) + O=CNc1cccc(C(=O)NCO)c1	37.2	36.4	-6.4
CC(=O)Nc1cccc(C(=O)NCO)c1 → CC(=O)Nc1cccc(C(=O)NC=O)c1 + [H][H] (hydrogen)	46.0	9.5	-1.7
CC(=O)Nc1cccc(C(=O)NCO)c1 + O[N+](=O)[O-] (nitric acid) → CC(=O)Nc1cc(C(=O)NCO)ccc1[N+](=O)[O-] + O (water)	-115.3	-107.4	18.8
CC(=O)Nc1cccc(C(=O)NCO)c1 + O (water) → CC(=O)O (acetic acid) + Nc1cccc(C(=O)NCO)c1	6.2	0.4	-0.1
CC(=O)Nc1cccc(C(=O)NCS)c1 + ClCl (chlorine) → CC(=O)Nc1cccc(C(=O)NCS)c1Cl + Cl (hydrogen chloride)	-108.1	-105.1	18.4
CC(=O)Nc1cccc(C(=O)NCS)c1 + O (water) → CC(=O)O (acetic acid) + Nc1cccc(C(=O)NCS)c1	6.4	0.3	-0.1
CC(=O)Nc1cccc(C(=O)NCS)c1 + O (water) → CC(=O)Nc1cccc(C(=O)O)c1 + NCS	22.2	14.5	-2.5
CC(=O)Nc1cccc(C(=O)NCS)c1 + O[N+](=O)[O-] (nitric acid) → CC(=O)Nc1ccc([N+](=O)[O-])c(C(=O)NCS)c1 + O (water)	-100.3	-92.8	16.3
CC(=O)Nc1cccc(C(=O)NCS)c1 + ClCl (chlorine) → O=C(CCl)Nc1cccc(C(=O)NCS)c1 + Cl (hydrogen chloride)	-110.7	-105.5	18.5
CC(=O)Nc1cccc(C(=O)NCS)c1 + ClCl (chlorine) → CC(=O)Nc1cc(C(=O)NCS)ccc1Cl + Cl (hydrogen chloride)	-126.4	-123.3	21.6
CC(=O)Nc1cccc(C(=O)NCS)c1 + O[N+](=O)[O-] (nitric acid) → CC(=O)Nc1cc(C(=O)NCS)cc([N+](=O)[O-])c1 + O (water)	-121.8	-115.2	20.2
CC(=O)Nc1cccc(C(=O)NCS)c1 + C (methane) → CC (ethane) + O=CNc1cccc(C(=O)NCS)c1	37.1	36.1	-6.3
CC(=O)Nc1cccc(C(=O)NC[N+](=O)[O-])c1 + 3 [H][H] (hydrogen) → CC(=O)Nc1cccc(C(=O)NCN)c1 + 2 O (water)	-444.7	-432.4	75.7
CC(=O)Nc1cccc(C(=O)NC[N+](=O)[O-])c1 + O (water) → CC(=O)Nc1cccc(C(=O)O)c1 + NC[N+](=O)[O-]	16.2	7.4	-1.3
CC(=O)Nc1cccc(C(=O)NC[N+](=O)[O-])c1 + ClCl (chlorine) → CC(=O)Nc1cc(C(=O)NC[N+](=O)[O-])ccc1Cl + Cl (hydrogen chloride)	-125.8	-122.8	21.5
CC(=O)Nc1cccc(C(=O)NC[N+](=O)[O-])c1 + O[N+](=O)[O-] (nitric acid) → CC(=O)Nc1cccc(C(=O)NC[N+](=O)[O-])c1[N+](=O)[O-] + O (water)	-100.9	-92.6	16.2
CC(=O)Nc1cccc(C(=O)NC[N+](=O)[O-])c1 + ClCl (chlorine) → CC(=O)Nc1cc(Cl)cc(C(=O)NC[N+](=O)[O-])c1 + Cl (hydrogen chloride)	-117.9	-115.3	20.2
CC(=O)Nc1cccc(C(=O)NC[N+](=O)[O-])c1 + C (methane) → CC (ethane) + O=CNc1cccc(C(=O)NC[N+](=O)[O-])c1	37.5	36.5	-6.4
CC(=O)Nc1cccc(C(=O)NC[N+](=O)[O-])c1 + O[N+](=O)[O-] (nitric acid) → CC(=O)Nc1cc(C(=O)NC[N+](=O)[O-])cc([N+](=O)[O-])c1 + O (water)	-119.3	-112.8	19.8
CC(=O)Nc1cccc(C(=O)NC[N+](=O)[O-])c1 + ClCl (chlorine) → O=C(CCl)Nc1cccc(C(=O)NC[N+](=O)[O-])c1 + Cl (hydrogen chloride)	-111.7	-106.2	18.6